Computed conformers of C=C[C@H](N)C(=O)OCCl (isolated molecules, atoms numbered as in the SMILES, hydrogens last, from a machine-learned potential, ±0.1 kcal/mol):

conformer	shape	ΔE (kcal/mol)
1	C1-C2-C3-N4 -5°; C2-C3-N4-H14 -67°; C2-C3-C5-O6 118°; C3-C5-O7-C8 -176°; C5-O7-C8-Cl9 85°	0.00
2	C1-C2-C3-N4 -121°; C2-C3-N4-H14 -77°; C2-C3-C5-O6 90°; C3-C5-O7-C8 177°; C5-O7-C8-Cl9 85°	0.94
3	C1-C2-C3-N4 -120°; C2-C3-N4-H14 75°; C2-C3-C5-O6 140°; C3-C5-O7-C8 -174°; C5-O7-C8-Cl9 84°	1.28
4	C1-C2-C3-N4 -133°; C2-C3-N4-H14 -65°; C2-C3-C5-O6 97°; C3-C5-O7-C8 174°; C5-O7-C8-Cl9 -84°	1.30
5	C1-C2-C3-N4 -5°; C2-C3-N4-H14 175°; C2-C3-C5-O6 114°; C3-C5-O7-C8 178°; C5-O7-C8-Cl9 -176°	1.60